Molecules relaxed and distorted: calculated positions (Å); atoms in the order of the SMILES, hydrogens last

# CN(/C=C/[Si](C)(C)C)C[C@@H]1CO1

Relaxed:
Positions:
C1 0.330 1.861 1.901
N2 0.475 0.432 1.731
C3 -0.146 -0.155 0.650
C4 -1.006 0.418 -0.218
Si5 -1.827 -0.529 -1.573
C6 -1.207 -2.296 -1.574
C7 -3.685 -0.530 -1.346
C8 -1.438 0.266 -3.222
C9 1.743 -0.133 2.144
C10 2.907 0.335 1.315
C11 4.250 0.433 1.884
O12 3.459 1.606 1.677
H13 0.768 2.427 1.072
H14 -0.728 2.110 1.971
H15 0.827 2.160 2.820
H16 0.097 -1.210 0.555
H17 -1.207 1.479 -0.112
H18 -1.455 -2.811 -0.644
H19 -1.666 -2.854 -2.392
H20 -0.126 -2.342 -1.711
H21 -4.184 -1.039 -2.172
H22 -3.964 -1.032 -0.419
H23 -4.071 0.489 -1.302
H24 -1.777 1.303 -3.243
H25 -0.364 0.265 -3.412
H26 -1.929 -0.261 -4.042
H27 1.668 -1.220 2.076
H28 1.931 0.129 3.187
H29 2.810 0.193 0.243
H30 5.113 0.343 1.237
H31 4.403 0.166 2.921

1.631 eV higher:
Positions:
C1 0.392 1.857 1.891
N2 0.511 0.460 1.735
C3 -0.113 -0.118 0.671
C4 -1.029 0.474 -0.249
Si5 -1.825 -0.536 -1.564
C6 -1.197 -2.353 -1.639
C7 -3.731 -0.537 -1.335
C8 -1.427 0.282 -3.209
C9 1.716 -0.089 2.178
C10 2.806 0.362 1.330
C11 4.209 0.435 1.827
O12 3.538 1.657 1.621
H13 0.752 2.418 1.076
H14 -0.758 2.054 2.002
H15 0.825 2.144 2.891
H16 0.104 -1.280 0.518
H17 -1.223 1.544 -0.088
H18 -1.432 -2.789 -0.606
H19 -1.626 -2.855 -2.385
H20 -0.081 -2.329 -1.745
H21 -4.172 -0.956 -2.251
H22 -3.964 -1.080 -0.404
H23 -4.148 0.482 -1.260
H24 -1.797 1.274 -3.239
H25 -0.322 0.229 -3.401
H26 -1.984 -0.224 -4.102
H27 1.706 -1.235 2.057
H28 1.944 0.090 3.178
H29 2.759 0.254 0.240
H30 5.083 0.392 1.234
H31 4.364 0.174 2.958

# CC(=O)C(=O)/C=C\[C@@H](O)[S@@](C)=O

0.640 eV higher:
Positions:
C1 3.184 1.939 -0.101
C2 2.490 1.080 -1.131
O3 2.907 0.855 -2.172
C4 1.124 0.514 -0.749
O5 0.688 0.638 0.383
C6 0.397 -0.233 -1.765
C7 -0.886 -0.686 -1.544
C8 -1.709 -0.461 -0.306
O9 -3.073 -0.755 -0.513
S10 -1.062 -1.610 1.020
C11 -1.589 -0.613 2.395
O12 -2.120 -2.740 0.878
H13 3.392 1.263 0.836
H14 4.135 2.295 -0.519
H15 2.529 2.695 0.248
H16 0.878 -0.436 -2.622
H17 -1.382 -1.239 -2.361
H18 -1.584 0.540 0.111
H19 -3.137 -1.667 -0.169
H20 -1.479 -1.266 3.267
H21 -2.651 -0.360 2.244
H22 -0.932 0.223 2.471

Relaxed:
Positions:
C1 3.184 1.897 -0.077
C2 2.475 1.081 -1.114
O3 2.910 0.859 -2.220
C4 1.113 0.495 -0.704
O5 0.720 0.665 0.440
C6 0.374 -0.238 -1.734
C7 -0.890 -0.657 -1.550
C8 -1.709 -0.461 -0.318
O9 -3.048 -0.768 -0.509
S10 -1.096 -1.644 1.010
C11 -1.603 -0.641 2.406
O12 -2.113 -2.737 0.895
H13 3.390 1.282 0.798
H14 4.107 2.282 -0.496
H15 2.543 2.711 0.258
H16 0.880 -0.405 -2.672
H17 -1.398 -1.186 -2.348
H18 -1.595 0.543 0.088
H19 -3.158 -1.684 -0.174
H20 -1.501 -1.265 3.291
H21 -2.642 -0.347 2.266
H22 -0.942 0.221 2.466